# Acidities of CC(C)CC=NCCO, calculated (gas phase, 298.15 K, machine-learned potential, ±2 kJ/mol)

| ion formed | atom | deprotonation enthalpy (kJ/mol) |
| --- | --- | --- |
| CC(C)CC=NCC[O-] | O | 1561 |